Conformers (computed, gas phase, atoms numbered as in the SMILES, hydrogens last, machine-learned potential, ±0.4 kJ/mol):

O=C(c1ccc2ccccc2c1)[C@@H]1CCCCCO1:

conformer  shape                                 relative energy (kJ/mol)
1          O1-C2-C3-C4 178°; O1-C2-C13-C14 11°   0.0
2          O1-C2-C3-C4 1°; O1-C2-C13-C14 4°      1.8
3          O1-C2-C3-C4 -6°; O1-C2-C13-C14 -94°   2.4
4          O1-C2-C3-C4 164°; O1-C2-C13-C14 109°  3.9
5          O1-C2-C3-C4 12°; O1-C2-C13-C14 -1°    5.4

CC[Si](C)(C)[C@@H]1Oc2ncnnc2C[C@@H]1[C@@H](CO)C[C@H](C)[C@H]1CS1:

conformer  shape                                                                                                     relative energy (kJ/mol)
1          C1-C2-Si3-C4 -38°; C2-Si3-C6-O7 31°; C14-C15-C16-C17 46°; C15-C16-C17-O18 58°; C16-C17-O18-H44 177°       0.0
2          C1-C2-Si3-C4 -42°; C2-Si3-C6-O7 41°; C14-C15-C16-C17 58°; C15-C16-C17-O18 172°; C16-C17-O18-H44 169°      0.8
3          C1-C2-Si3-C4 -173°; C2-Si3-C6-O7 -68°; C14-C15-C16-C17 152°; C15-C16-C17-O18 -55°; C16-C17-O18-H44 -169°  3.2
4          C1-C2-Si3-C4 47°; C2-Si3-C6-O7 -176°; C14-C15-C16-C17 -70°; C15-C16-C17-O18 67°; C16-C17-O18-H44 -176°    4.3
5          C1-C2-Si3-C4 56°; C2-Si3-C6-O7 -84°; C14-C15-C16-C17 75°; C15-C16-C17-O18 -160°; C16-C17-O18-H44 79°      4.7

CC[Si](C)(C)[C@@H]1Oc2ncnnc2C[C@@H]1[C@H](CO)C[C@@H](C)[C@@H]1CS1:

conformer  shape                                                                                                    relative energy (kJ/mol)
1          C1-C2-Si3-C4 -65°; C2-Si3-C6-O7 -73°; C14-C15-C16-C17 78°; C15-C16-C17-O18 -71°; C16-C17-O18-H44 -172°   0.0
2          C1-C2-Si3-C4 -177°; C2-Si3-C6-O7 -75°; C14-C15-C16-C17 83°; C15-C16-C17-O18 -70°; C16-C17-O18-H44 -178°  0.2
3          C1-C2-Si3-C4 -178°; C2-Si3-C6-O7 -67°; C14-C15-C16-C17 65°; C15-C16-C17-O18 153°; C16-C17-O18-H44 -72°   2.3
4          C1-C2-Si3-C4 -177°; C2-Si3-C6-O7 172°; C14-C15-C16-C17 79°; C15-C16-C17-O18 -70°; C16-C17-O18-H44 -75°   4.0
5          C1-C2-Si3-C4 -58°; C2-Si3-C6-O7 -31°; C14-C15-C16-C17 178°; C15-C16-C17-O18 -67°; C16-C17-O18-H44 73°    6.5

CC[Si](C)(C)[C@@H]1Oc2ncnnc2C[C@H]1[C@H](CO)C[C@@H](C)[C@@H]1CS1:

conformer  shape                                                                                                     relative energy (kJ/mol)
1          C1-C2-Si3-C4 -56°; C2-Si3-C6-O7 170°; C14-C15-C16-C17 -174°; C15-C16-C17-O18 49°; C16-C17-O18-H44 170°    0.0
2          C1-C2-Si3-C4 160°; C2-Si3-C6-O7 42°; C14-C15-C16-C17 -58°; C15-C16-C17-O18 -169°; C16-C17-O18-H44 -165°   3.2
3          C1-C2-Si3-C4 -51°; C2-Si3-C6-O7 178°; C14-C15-C16-C17 75°; C15-C16-C17-O18 -64°; C16-C17-O18-H44 -175°    3.5
4          C1-C2-Si3-C4 -173°; C2-Si3-C6-O7 -48°; C14-C15-C16-C17 -165°; C15-C16-C17-O18 167°; C16-C17-O18-H44 -57°  4.5
5          C1-C2-Si3-C4 58°; C2-Si3-C6-O7 -75°; C14-C15-C16-C17 -76°; C15-C16-C17-O18 154°; C16-C17-O18-H44 -72°     10.3

Cc1nc2c(c([Si](C)(C)C)n1)OCCCCC2:

conformer  shape               relative energy (kJ/mol)
1          C5-C6-Si7-C8 -139°  0.0
2          C5-C6-Si7-C8 179°   6.7
3          C5-C6-Si7-C8 176°   11.2
4          C5-C6-Si7-C8 180°   12.1

C[Si](C)(C)C(=O)CCC(=O)B(O)O:

conformer  shape                                                                                                                            relative energy (kJ/mol)
1          C1-Si2-C5-O6 -129°; Si2-C5-C7-C8 175°; C5-C7-C8-C9 -74°; C7-C8-C9-O10 -70°; C8-C9-B11-O12 155°; hydrogen bond O13-H···O6 1.90 Å  0.0
2          C1-Si2-C5-O6 -129°; Si2-C5-C7-C8 177°; C5-C7-C8-C9 -75°; C7-C8-C9-O10 -69°; C8-C9-B11-O12 153°; hydrogen bond O13-H···O6 1.90 Å  0.0
3          C1-Si2-C5-O6 159°; Si2-C5-C7-C8 -72°; C5-C7-C8-C9 176°; C7-C8-C9-O10 105°; C8-C9-B11-O12 -4°; hydrogen bond O13-H···O10 2.27 Å   8.5
4          C1-Si2-C5-O6 -180°; Si2-C5-C7-C8 99°; C5-C7-C8-C9 -74°; C7-C8-C9-O10 99°; C8-C9-B11-O12 178°; hydrogen bond O12-H···O10 2.25 Å   25.6